## Conformers, computed (isolated molecules, atoms numbered as in the SMILES, hydrogens last, machine-learned potential, ±0.4 kJ/mol)

### CC#C[C@H](Br)CCN(C)C

conformer	shape	energy above the lowest (kJ/mol)
1	C3-C4-C6-C7 -173°; C4-C6-C7-N8 54°; C6-C7-N8-C9 72°	0.0
2	C3-C4-C6-C7 -63°; C4-C6-C7-N8 -57°; C6-C7-N8-C9 168°	0.7
3	C3-C4-C6-C7 -64°; C4-C6-C7-N8 175°; C6-C7-N8-C9 -170°	6.8
4	C3-C4-C6-C7 -63°; C4-C6-C7-N8 -171°; C6-C7-N8-C9 -69°	7.2
5	C3-C4-C6-C7 -173°; C4-C6-C7-N8 170°; C6-C7-N8-C9 -168°	7.7

### CCO[C@H](C(F)(F)F)[C@@](NC)(c1nc(CC)co1)S(N)(=O)=O

conformer	shape	energy above the lowest (kJ/mol)
1	C1-C2-O3-C4 -170°; C2-O3-C4-C5 -99°; O3-C4-C5-F6 70°; O3-C4-C9-N10 74°; C4-C9-N10-C11 -59°	0.0
2	C1-C2-O3-C4 -174°; C2-O3-C4-C5 -113°; O3-C4-C5-F6 -172°; O3-C4-C9-N10 71°; C4-C9-N10-C11 -66°	2.9
3	C1-C2-O3-C4 -177°; C2-O3-C4-C5 -107°; O3-C4-C5-F6 177°; O3-C4-C9-N10 -43°; C4-C9-N10-C11 164°; hydrogen bond N10-H···O3 2.00 Å; hydrogen bond N20-H···N13 2.10 Å	8.4
4	C1-C2-O3-C4 81°; C2-O3-C4-C5 -111°; O3-C4-C5-F6 71°; O3-C4-C9-N10 76°; C4-C9-N10-C11 -63°	14.8
5	C1-C2-O3-C4 169°; C2-O3-C4-C5 60°; O3-C4-C5-F6 165°; O3-C4-C9-N10 75°; C4-C9-N10-C11 -171°	19.0

### O[C@H](c1ncno1)c1ccccc1Cl

conformer	shape	energy above the lowest (kJ/mol)
1	H15-O1-C2-C3 -6°; O1-C2-C3-N4 1°; O1-C2-C8-C9 30°; hydrogen bond O1-H···N4 2.11 Å	0.0
2	H15-O1-C2-C3 -20°; O1-C2-C3-N4 14°; O1-C2-C8-C9 29°; hydrogen bond O1-H···N4 2.16 Å	0.1
3	H15-O1-C2-C3 -59°; O1-C2-C3-N4 80°; O1-C2-C8-C9 9°	2.3
4	H15-O1-C2-C3 61°; O1-C2-C3-N4 -170°; O1-C2-C8-C9 -114°	4.4
5	H15-O1-C2-C3 -178°; O1-C2-C3-N4 124°; O1-C2-C8-C9 32°	9.0

### CN(C)c1cccc(CO)c1C(F)(F)F

conformer	shape	energy above the lowest (kJ/mol)
1	C1-N2-C4-C5 17°; C7-C8-C9-O10 23°; C8-C9-O10-H27 67°; C8-C11-C12-F13 -160°	0.0
2	C1-N2-C4-C5 -56°; C7-C8-C9-O10 -105°; C8-C9-O10-H27 -77°; C8-C11-C12-F13 -121°	0.8
3	C1-N2-C4-C5 -64°; C7-C8-C9-O10 0°; C8-C9-O10-H27 -179°; C8-C11-C12-F13 -120°	1.7

### CC(=O)CS(=O)(=O)NCC(C)(C)C

conformer	shape	energy above the lowest (kJ/mol)
1	C1-C2-C4-S5 -100°; C2-C4-S5-O6 -179°; C4-S5-N8-C9 -65°; S5-N8-C9-C10 -148°; N8-C9-C10-C11 -58°	0.0
2	C1-C2-C4-S5 -101°; C2-C4-S5-O6 50°; C4-S5-N8-C9 -63°; S5-N8-C9-C10 -155°; N8-C9-C10-C11 -177°	0.1
3	C1-C2-C4-S5 -89°; C2-C4-S5-O6 -173°; C4-S5-N8-C9 82°; S5-N8-C9-C10 124°; N8-C9-C10-C11 -62°	5.0
4	C1-C2-C4-S5 91°; C2-C4-S5-O6 176°; C4-S5-N8-C9 -81°; S5-N8-C9-C10 -128°; N8-C9-C10-C11 -58°	5.1
5	C1-C2-C4-S5 -92°; C2-C4-S5-O6 49°; C4-S5-N8-C9 -101°; S5-N8-C9-C10 127°; N8-C9-C10-C11 177°	7.0

### CC(=O)Oc1nc(O)cs1

conformer	shape	energy above the lowest (kJ/mol)
1	C1-C2-O4-C5 175°; C2-O4-C5-N6 -85°; N6-C7-O8-H14 2°	0.0
2	C1-C2-O4-C5 -10°; C2-O4-C5-N6 -63°; N6-C7-O8-H14 -4°	10.9
3	C1-C2-O4-C5 -175°; C2-O4-C5-N6 87°; N6-C7-O8-H14 -180°	12.4
4	C1-C2-O4-C5 -14°; C2-O4-C5-N6 -52°; N6-C7-O8-H14 -180°	21.4